**Isomers of C3H6ClNO2 (calculated, gas phase, 298.15 K, machine-learned potential, ±0.3 kcal/mol)**

isomer,relative enthalpy (kcal/mol)
CCN(Cl)C(=O)O,20.2
CNC(=O)OCCl,2.8
NC[C@H](Cl)C(=O)O,0.0